Conformers of CS(=O)(=O)[C@H](O)c1ccccc1, calculated (isolated molecules, atoms numbered as in the SMILES, hydrogens last, from a machine-learned potential, ±0.1 kcal/mol)

conformer: shape, ΔE (kcal/mol)
1: C1-S2-C5-O6 73°; S2-C5-O6-H17 46°; S2-C5-C7-C8 -71°; hydrogen bond O6-H···O4 2.24 Å, 0.00
2: C1-S2-C5-O6 -64°; S2-C5-O6-H17 -50°; S2-C5-C7-C8 -79°, 2.51
3: C1-S2-C5-O6 -63°; S2-C5-O6-H17 -55°; S2-C5-C7-C8 -103°, 2.70
4: C1-S2-C5-O6 -167°; S2-C5-O6-H17 47°; S2-C5-C7-C8 -102°; hydrogen bond O6-H···O4 2.29 Å, 3.25
5: C1-S2-C5-O6 158°; S2-C5-O6-H17 -38°; S2-C5-C7-C8 -103°; hydrogen bond O6-H···O4 2.12 Å, 3.89